Distorted molecules, computed positions (bohr) and forces (hartree/bohr, ±0.00018). Atoms in the order of the SMILES, hydrogens last

# [C-]#[N+]COC(F)(F)F

Energy above the relaxed shape: 0.0137 hartree

atom x y z Fx Fy Fz
C1 -3.554 2.886 2.685 0.0003 -0.0004 -0.0007
N2 -2.751 1.453 1.201 -0.0013 0.0027 0.0014
C3 -1.839 -0.319 -0.586 -0.0087 0.1080 -0.0533
O4 0.510 0.436 -1.611 0.0010 0.0014 -0.0014
C5 2.574 -0.284 -0.287 -0.0003 -0.0001 -0.0002
F6 4.576 0.539 -1.503 0.0004 0.0002 -0.0001
F7 2.588 0.642 2.048 0.0000 -0.0002 0.0002
F8 2.724 -2.797 -0.084 -0.0005 0.0001 0.0001
H9 -1.712 -1.943 0.198 0.0095 -0.1133 0.0550
H10 -3.135 -0.396 -2.168 -0.0004 0.0016 -0.0010

Bond to hydrogen, length, relaxed length, force on H away from its neighbour:
C3–H9 1.808 2.054 0.1263
C3–H10 2.047 2.047 0.0010

# C=C(CO/C=C\c1ccco1)C(C)=O

Energy above the relaxed shape: 0.0228 hartree

atom x y z Fx Fy Fz
C1 1.735 2.146 1.405 0.0492 -0.0677 0.0126
C2 3.362 -0.066 1.827 -0.0960 0.1362 -0.0231
C3 2.643 -2.430 0.699 0.0060 -0.0400 -0.0067
O4 0.306 -2.470 -0.614 0.0040 0.0059 0.0026
C5 -1.750 -2.760 0.890 -0.0009 0.0002 0.0013
C6 -4.069 -2.096 0.129 0.0007 0.0002 -0.0005
C7 -4.654 -0.907 -2.251 -0.0010 -0.0001 0.0006
C8 -3.293 -0.234 -4.336 0.0008 0.0000 -0.0006
C9 -5.036 0.921 -6.045 -0.0003 0.0000 0.0001
C10 -7.319 0.864 -4.883 0.0004 -0.0001 0.0001
O11 -7.132 -0.239 -2.573 0.0004 0.0000 -0.0002
C12 5.581 0.259 3.301 0.0202 -0.0114 0.0097
C13 6.383 2.733 4.460 -0.0031 0.0012 -0.0017
O14 6.836 -1.650 3.572 0.0190 -0.0097 0.0092
H15 0.033 2.006 0.284 0.0009 -0.0019 0.0001
H16 2.199 3.965 2.204 0.0020 -0.0015 0.0009
H17 2.655 -3.851 2.196 -0.0007 -0.0059 -0.0025
H18 4.092 -2.962 -0.658 -0.0006 -0.0048 -0.0019
H19 -1.412 -3.611 2.721 0.0001 0.0001 -0.0001
H20 -5.626 -2.469 1.391 -0.0003 -0.0001 0.0001
H21 -1.306 -0.560 -4.603 -0.0003 0.0001 0.0000
H22 -4.645 1.679 -7.889 0.0000 0.0000 0.0001
H23 -9.172 1.494 -5.418 -0.0001 0.0000 0.0000
H24 8.145 2.439 5.469 -0.0007 -0.0009 -0.0007
H25 6.649 4.163 3.005 0.0003 0.0001 0.0000
H26 4.948 3.425 5.761 0.0000 0.0000 0.0003

Bond to hydrogen, length, relaxed length, force on H away from its neighbour:
C1–H15 2.043 2.043 -0.0007
C1–H16 2.040 2.040 -0.0005
C3–H17 2.064 2.064 0.0022
C3–H18 2.055 2.055 0.0021
C5–H19 2.047 2.047 -0.0001
C6–H20 2.039 2.039 0.0003
C8–H21 2.031 2.031 -0.0003
C9–H22 2.032 2.032 -0.0001
C10–H23 2.029 2.029 0.0001
C13–H24 2.052 2.052 -0.0008
C13–H25 2.057 2.057 0.0001
C13–H26 2.057 2.057 0.0002

# C/C(=C/[S@](C)=O)CF

Energy above the relaxed shape: 0.0102 hartree

atom x y z Fx Fy Fz
C1 -2.407 1.822 3.115 0.0110 0.0026 -0.0022
C2 -0.521 0.206 1.693 -0.0277 0.0053 0.0224
C3 0.794 1.252 -0.149 0.0195 -0.0121 -0.0202
S4 3.206 -0.284 -1.988 -0.0032 0.0812 -0.0205
C5 1.777 0.431 -5.075 -0.0336 0.0101 0.0291
O6 3.089 -2.945 -1.762 -0.0033 -0.0782 0.0123
C7 -0.516 -2.501 2.549 0.0115 -0.0100 -0.0186
F8 -0.596 -2.638 5.172 0.0013 0.0021 -0.0047
H9 -4.290 1.081 3.044 -0.0103 -0.0093 -0.0023
H10 -2.493 3.736 2.404 0.0031 0.0037 -0.0025
H11 -1.879 1.876 5.080 0.0015 0.0014 0.0083
H12 0.602 3.213 -0.660 -0.0015 0.0047 0.0010
H13 1.560 2.474 -5.256 0.0036 -0.0007 -0.0013
H14 2.990 -0.298 -6.478 0.0125 -0.0096 -0.0152
H15 -0.170 -0.414 -5.120 0.0212 0.0031 -0.0003
H16 -2.219 -3.455 1.813 0.0061 0.0036 0.0044
H17 1.178 -3.478 1.807 -0.0117 0.0021 0.0104

Bond to hydrogen, length, relaxed length, force on H away from its neighbour:
C1–H9 2.025 2.062 0.0131
C1–H10 2.044 2.054 0.0042
C1–H11 2.035 2.057 0.0084
C3–H12 2.036 2.051 0.0044
C5–H13 2.062 2.055 -0.0010
C5–H14 1.993 2.053 0.0218
C5–H15 2.123 2.056 -0.0207
C7–H16 2.086 2.062 -0.0082
C7–H17 2.092 2.046 -0.0141

# N[C@H](O)CC(=O)C[SiH3]

Energy above the relaxed shape: 0.0344 hartree

atom x y z Fx Fy Fz
N1 -0.606 5.577 -0.756 0.0054 -0.0018 -0.0751
C2 0.446 3.515 0.443 0.0137 0.0071 0.0767
O3 3.114 3.945 1.090 -0.0340 0.0560 -0.0533
C4 0.284 1.147 -1.020 -0.0145 -0.0188 0.0087
C5 1.222 -1.130 0.523 -0.0415 -0.0240 -0.0882
O6 2.369 -1.037 2.414 0.0274 0.0050 0.0536
C7 0.502 -3.702 -0.791 0.0361 -0.0099 0.0495
Si8 -2.454 -5.185 0.664 0.0295 0.0478 0.0002
H9 -0.570 7.214 0.080 0.0018 0.0239 0.0310
H10 0.393 5.926 -2.424 -0.0144 -0.0072 0.0155
H11 -0.607 3.354 2.385 0.0168 -0.0047 -0.0339
H12 3.551 2.719 2.193 0.0189 -0.0531 0.0460
H13 1.252 1.243 -2.811 0.0121 0.0016 -0.0042
H14 -1.668 0.764 -1.575 -0.0025 -0.0009 0.0042
H15 2.169 -5.016 -0.297 -0.0251 0.0165 -0.0083
H16 0.417 -3.562 -2.799 -0.0046 0.0045 -0.0143
H17 -2.167 -5.487 3.325 0.0042 -0.0055 0.0181
H18 -2.873 -7.380 -0.608 -0.0118 -0.0457 -0.0227
H19 -4.415 -3.365 0.283 -0.0175 0.0093 -0.0036

Bond to hydrogen, length, relaxed length, force on H away from its neighbour:
N1–H9 1.838 1.912 0.0354
N1–H10 1.975 1.914 -0.0216
C2–H11 2.215 2.067 -0.0374
O3–H12 1.706 1.824 0.0727
C4–H13 2.038 2.069 0.0095
C4–H14 2.065 2.062 0.0014
C7–H15 2.179 2.059 -0.0310
C7–H16 2.015 2.062 0.0148
Si8–H17 2.693 2.782 0.0189
Si8–H18 2.571 2.785 0.0522
Si8–H19 2.702 2.791 0.0195

# CCCC#CC(=O)OC

Energy above the relaxed shape: 0.1701 hartree

atom x y z Fx Fy Fz
C1 -4.589 -2.633 2.143 -0.0890 -0.0518 0.0736
C2 -4.249 -3.285 -0.433 0.0993 -0.1388 0.0555
C3 -1.187 -3.800 -0.582 -0.0998 0.0936 -0.1915
C4 0.032 -1.391 -0.777 -0.0452 -0.1209 0.0134
C5 1.150 0.419 -0.318 0.0863 0.1705 0.0049
C6 2.408 2.960 -0.226 0.0111 0.0782 0.1171
O7 1.804 4.778 1.578 0.0216 -0.1033 -0.1100
O8 4.690 3.159 -1.420 -0.0270 -0.0076 0.0035
C9 6.237 5.458 -1.134 -0.0785 -0.0424 -0.1500
H10 -6.684 -2.459 2.541 0.0166 -0.0043 0.0007
H11 -3.995 -0.927 2.563 0.0370 0.0897 0.0161
H12 -3.859 -3.812 3.755 -0.0029 -0.0013 -0.0267
H13 -5.003 -5.190 -0.817 -0.0045 0.0107 -0.0029
H14 -4.926 -2.040 -1.572 -0.0329 0.0789 -0.0786
H15 -1.201 -4.438 -2.856 0.0104 0.0056 0.0534
H16 -0.608 -5.270 0.305 0.0435 -0.0843 0.0721
H17 6.860 5.714 0.480 0.0578 0.0156 0.1584
H18 5.198 7.024 -1.751 -0.0236 0.0234 -0.0014
H19 7.626 5.283 -2.561 0.0196 -0.0116 -0.0074

Bond to hydrogen, length, relaxed length, force on H away from its neighbour:
C1–H10 2.140 2.057 -0.0165
C1–H11 1.855 2.058 0.0980
C1–H12 2.126 2.060 -0.0205
C2–H13 2.084 2.060 -0.0076
C2–H14 1.818 2.062 0.1155
C3–H15 2.362 2.060 -0.0530
C3–H16 1.812 2.065 0.1176
C9–H17 1.749 2.054 0.1691
C9–H18 1.978 2.054 0.0314
C9–H19 1.999 2.048 0.0199

# O=C(O)[C@H](CCCl)OC(F)(F)F

Energy above the relaxed shape: 0.3083 hartree

atom x y z Fx Fy Fz
O1 -5.059 -0.872 1.255 -0.1586 0.0473 0.1398
C2 -3.273 -1.182 0.298 0.1287 -0.0819 -0.2255
O3 -3.742 -2.585 -2.486 0.2161 0.0757 0.0333
C4 -0.641 -0.361 0.017 0.0309 0.0680 0.1599
C5 -0.567 2.644 -0.685 0.0325 -0.0334 0.0652
C6 1.872 4.112 0.020 0.0565 -0.2527 0.0494
Cl7 2.448 4.165 3.439 -0.0103 0.0022 -0.0177
O8 1.358 -1.689 -0.931 -0.1306 0.1281 -0.1278
C9 2.069 -3.643 -0.035 -0.0326 -0.0430 0.2361
F10 0.416 -5.512 1.125 0.0276 0.0492 -0.0429
F11 3.585 -2.789 1.982 -0.0156 0.0064 0.0823
F12 3.762 -4.431 -1.148 0.1458 -0.1530 -0.1821
H13 -5.243 -3.071 -2.458 -0.1908 -0.0601 0.0071
H14 -0.107 -0.460 2.558 -0.0134 0.0117 -0.0662
H15 -0.808 2.423 -2.594 -0.0149 0.0205 -0.0512
H16 -1.897 3.601 0.539 -0.0221 -0.0057 -0.0136
H17 1.975 5.748 -0.538 0.0072 0.1723 -0.0628
H18 3.781 2.748 -0.727 -0.0565 0.0485 0.0169

Bond to hydrogen, length, relaxed length, force on H away from its neighbour:
O3–H13 1.578 1.826 0.2001
C4–H14 2.598 2.060 -0.0679
C5–H15 1.937 2.066 0.0500
C5–H16 2.045 2.059 0.0036
C6–H17 1.732 2.050 0.1835
C6–H18 2.462 2.050 -0.0758

# OCC[C@H]([SiH3])c1ccccc1

Energy above the relaxed shape: 0.0128 hartree

atom x y z Fx Fy Fz
O1 -1.009 4.977 -2.934 -0.0065 0.0134 -0.0038
C2 -0.665 2.589 -3.976 0.0342 -0.0306 0.0375
C3 1.870 1.582 -2.811 -0.0116 0.0014 -0.0209
C4 1.752 1.376 0.069 0.0027 -0.0146 -0.0053
Si5 4.936 0.517 1.344 -0.0063 -0.0077 0.0235
C6 -0.236 -0.450 1.009 0.0261 -0.0246 -0.0279
C7 -2.077 0.263 2.657 0.0023 0.0426 0.0041
C8 -3.886 -1.339 3.501 -0.0359 -0.0173 0.0328
C9 -3.860 -3.886 2.775 -0.0212 0.0153 0.0070
C10 -2.068 -4.627 1.031 0.0029 -0.0276 0.0017
C11 -0.222 -2.998 0.182 -0.0090 0.0238 0.0129
H12 -2.597 5.582 -3.537 -0.0037 0.0062 0.0013
H13 -0.470 2.488 -5.953 0.0008 0.0097 -0.0296
H14 -2.158 1.293 -3.447 -0.0071 -0.0030 0.0035
H15 3.382 2.908 -3.383 -0.0062 -0.0045 0.0033
H16 2.324 -0.250 -3.739 -0.0030 0.0088 0.0082
H17 1.328 3.208 0.806 -0.0044 0.0150 0.0051
H18 4.783 0.365 4.211 0.0017 0.0014 -0.0137
H19 6.863 2.337 0.634 0.0056 0.0073 -0.0033
H20 5.699 -1.981 0.413 0.0011 -0.0036 -0.0025
H21 -2.123 2.250 3.210 -0.0007 -0.0051 0.0014
H22 -5.317 -0.577 4.882 0.0155 -0.0135 -0.0182
H23 -5.349 -5.153 3.470 0.0110 0.0042 -0.0047
H24 -2.032 -6.613 0.466 0.0007 0.0072 -0.0014
H25 1.203 -3.662 -1.056 0.0111 -0.0045 -0.0111

Bond to hydrogen, length, relaxed length, force on H away from its neighbour:
O1–H12 1.803 1.810 0.0049
C2–H13 1.989 2.067 0.0290
C2–H14 2.047 2.066 0.0080
C3–H15 2.091 2.065 -0.0082
C3–H16 2.103 2.064 -0.0119
C4–H17 2.020 2.066 0.0164
Si5–H18 2.875 2.789 -0.0138
Si5–H19 2.744 2.794 0.0096
Si5–H20 2.773 2.795 0.0044
C7–H21 2.063 2.045 -0.0045
C8–H22 2.130 2.043 -0.0270
C9–H23 2.075 2.042 -0.0120
C10–H24 2.065 2.043 -0.0065
C11–H25 2.001 2.045 0.0163

# CBCC#N

Energy above the relaxed shape: 0.3974 hartree

atom x y z Fx Fy Fz
C1 -1.946 1.993 -0.396 0.0688 -0.1209 -0.1112
B2 1.313 1.512 -0.650 -0.3140 -0.1951 0.0865
C3 1.610 -1.412 0.899 -0.2552 -0.0275 -0.5033
C4 -0.026 -3.204 1.260 -0.2690 -0.1968 0.0573
N5 -2.053 -4.700 1.699 0.1752 0.1246 -0.0382
H6 -3.414 0.638 0.437 0.0355 0.0126 -0.0149
H7 -2.137 1.958 -3.034 -0.0026 -0.0035 0.0710
H8 -2.332 3.719 -0.112 -0.0338 0.1331 0.0230
H9 2.803 2.401 -0.703 0.2191 0.1425 -0.0261
H10 3.200 -2.554 -1.090 -0.0348 0.0285 0.0489
H11 2.628 -1.141 1.893 0.4110 0.1026 0.4071

Bond to hydrogen, length, relaxed length, force on H away from its neighbour:
C1–H6 2.164 2.056 -0.0377
C1–H7 2.645 2.078 -0.0706
C1–H8 1.791 2.058 0.1392
B2–H9 1.736 2.253 0.2618
C3–H10 2.791 2.065 -0.0663
C3–H11 1.448 2.067 0.5875